Spiral of single atoms of C and O, C14O15, calculated:

Start (Å):
O (-0.36, 0.75, 0.07); C (-1.29, -0.05, 0.02); O (-0.94, -1.20, 0.12); C (0.24, -2.06, 0.01); O (1.43, -1.69, -0.15); C (2.31, -0.74, 0.06); O (2.48, 0.51, -0.11); C (2.27, 1.83, 0.00); O (1.19, 2.75, -0.05); C (0.04, 3.20, -0.06); O (-1.15, 3.07, 0.12); C (-2.37, 2.51, 0.06); O (-3.28, 1.50, 0.07); C (-3.81, 0.31, -0.01); O (-3.71, -1.12, 0.02); C (-3.46, -2.34, -0.01); O (-2.61, -3.40, 0.09); C (-1.49, -4.05, 0.07); O (-0.25, -4.51, -0.08); C (1.13, -4.47, -0.07); O (2.38, -4.10, -0.09); C (3.47, -3.25, -0.03); O (4.32, -2.22, 0.03); C (4.87, -1.06, -0.02); O (5.08, 0.17, 0.02); C (5.04, 1.58, -0.03); O (4.63, 2.73, -0.05); C (3.83, 3.83, 0.01); O (2.76, 4.74, -0.08)

Relaxed: 5 CO2, 5 CO (carbon monoxide), C2 and 2 C
Energy released: 5021 kJ/mol, ±2%

Heated to 2200 K, 1.5 ps at each temperature: C4O, 5 CO2 (carbon dioxide), 4 CO and C


Tree of single atoms of H and Li, H6Li6:

Start (Å):
H 0.04 -0.00 0.09
Li -0.01 1.62 -0.07
H 0.02 3.43 -0.09
Li 0.02 5.12 0.02
H -0.07 6.72 -0.02
Li -0.07 8.39 0.09
H -3.58 3.64 -0.02
Li -1.78 2.99 0.09
H 1.77 3.02 -0.02
Li 3.57 3.63 -0.11
H -2.43 6.69 0.13
Li 2.47 6.66 -0.04

Relaxed: H4Li6 and H2
Energy released: 7.6 eV, ±2%


Tree of single atoms of S, S12:

Start (Å):
S 0.13 0.03 0.01
S 0.10 2.09 0.07
S -0.08 4.35 -0.02
S -0.01 6.41 -0.06
S -0.02 8.42 0.01
S -0.06 10.48 -0.04
S -4.53 4.50 0.05
S -2.23 3.79 0.11
S 2.28 3.73 0.00
S 4.53 4.52 -0.13
S -3.04 8.40 -0.07
S 2.91 8.36 -0.06

Relaxed: S5, S4 and S3
Energy released: 14.2 eV, ±2%

Heated to 2200 K, 1.5 ps at each temperature: S5, S3 and 2 S2